# Computed conformers (gas phase, atoms numbered as in the SMILES, hydrogens last, ±0.4 kJ/mol)

## C=CCC(=S)OCc1ccco1

| conformer | shape | relative energy (kJ/mol) |
| --- | --- | --- |
| 1 | C1-C2-C3-C4 118°; C2-C3-C4-S5 -109°; C3-C4-O6-C7 -175°; C4-O6-C7-C8 86°; O6-C7-C8-C9 -100° | 0.0 |
| 2 | C1-C2-C3-C4 -118°; C2-C3-C4-S5 113°; C3-C4-O6-C7 -178°; C4-O6-C7-C8 86°; O6-C7-C8-C9 -99° | 0.7 |
| 3 | C1-C2-C3-C4 -115°; C2-C3-C4-S5 -85°; C3-C4-O6-C7 -177°; C4-O6-C7-C8 180°; O6-C7-C8-C9 -104° | 0.9 |
| 4 | C1-C2-C3-C4 -113°; C2-C3-C4-S5 -92°; C3-C4-O6-C7 -179°; C4-O6-C7-C8 -87°; O6-C7-C8-C9 102° | 1.4 |
| 5 | C1-C2-C3-C4 112°; C2-C3-C4-S5 88°; C3-C4-O6-C7 173°; C4-O6-C7-C8 -83°; O6-C7-C8-C9 -13° | 6.1 |

## C=CCCC(=S)OCC#N

| conformer | shape | relative energy (kJ/mol) |
| --- | --- | --- |
| 1 | C1-C2-C3-C4 116°; C2-C3-C4-C5 -59°; C3-C4-C5-S6 -77°; C4-C5-O7-C8 -174°; C5-O7-C8-C9 179° | 0.0 |
| 2 | C1-C2-C3-C4 -119°; C2-C3-C4-C5 57°; C3-C4-C5-S6 -119°; C4-C5-O7-C8 -177°; C5-O7-C8-C9 180° | 0.6 |
| 3 | C1-C2-C3-C4 117°; C2-C3-C4-C5 -60°; C3-C4-C5-S6 112°; C4-C5-O7-C8 176°; C5-O7-C8-C9 -78° | 1.6 |
| 4 | C1-C2-C3-C4 -116°; C2-C3-C4-C5 -178°; C3-C4-C5-S6 -99°; C4-C5-O7-C8 -178°; C5-O7-C8-C9 180° | 2.8 |
| 5 | C1-C2-C3-C4 -117°; C2-C3-C4-C5 180°; C3-C4-C5-S6 98°; C4-C5-O7-C8 178°; C5-O7-C8-C9 -180° | 2.9 |

19
C=CCCC(=S)OCC#N conformer 1, 0.0 kJ/mol
C -0.8028 -1.6071 -1.6385
C -0.1923 -0.4360 -1.8135
C -0.8578 0.8885 -1.6102
C -0.2300 1.6898 -0.4553
C -0.3266 0.9115 0.8221
S -1.6773 0.7496 1.7146
O 0.8432 0.3134 1.0855
C 0.8717 -0.5700 2.2023
C 2.2268 -1.1142 2.2822
N 3.2858 -1.5651 2.3782
H -1.8448 -1.6544 -1.3494
H -0.2822 -2.5419 -1.7875
H 0.8553 -0.4181 -2.0954
H -1.9176 0.7426 -1.4009
H -0.7755 1.4936 -2.5149
H -0.7625 2.6300 -0.3349
H 0.8198 1.8942 -0.6653
H 0.6204 -0.0352 3.1171
H 0.1464 -1.3710 2.0639

19
C=CCCC(=S)OCC#N conformer 2, 0.6 kJ/mol
C -1.4787 -1.3202 -1.4876
C -1.8647 -0.8988 -0.2845
C -1.7175 0.5099 0.1979
C -0.8290 0.5965 1.4492
C 0.5312 0.0150 1.2016
S 1.1808 -1.2492 1.9890
O 1.1306 0.6871 0.2065
C 2.4080 0.2161 -0.2077
C 2.8553 1.0936 -1.2891
N 3.2417 1.7665 -2.1445
H -1.5941 -2.3523 -1.7846
H -1.0433 -0.6382 -2.2071
H -2.2900 -1.6101 0.4161
H -1.2991 1.1302 -0.5937
H -2.6942 0.9208 0.4599
H -0.7059 1.6426 1.7356
H -1.2775 0.0600 2.2809
H 2.3326 -0.8123 -0.5592
H 3.1138 0.2428 0.6213

19
C=CCCC(=S)OCC#N conformer 3, 1.6 kJ/mol
C -1.8472 0.1939 -1.4796
C -0.8174 -0.6079 -1.7441
C 0.6140 -0.1749 -1.6838
C 1.4045 -0.9327 -0.6029
C 0.8185 -0.7048 0.7577
S 0.0639 -1.8174 1.6653
O 0.9859 0.5900 1.0994
C 0.4157 1.0357 2.3221
C -1.0272 1.2660 2.1809
N -2.1540 1.4935 2.0646
H -1.6968 1.2318 -1.2124
H -2.8651 -0.1654 -1.5122
H -1.0006 -1.6489 -1.9891
H 0.6662 0.8962 -1.4897
H 1.1062 -0.3606 -2.6403
H 1.3969 -2.0012 -0.8012
H 2.4378 -0.5814 -0.5969
H 0.5901 0.3115 3.1158
H 0.9088 1.9767 2.5465

19
C=CCCC(=S)OCC#N conformer 4, 2.8 kJ/mol
C -3.1003 1.8540 -0.8765
C -2.4151 1.0151 -0.1021
C -0.9301 0.8439 -0.1587
C -0.5559 -0.5753 -0.6159
C 0.9305 -0.7561 -0.6240
S 1.8866 -0.6519 -1.9359
O 1.3676 -0.9705 0.6277
C 2.7741 -1.1118 0.8004
C 3.0115 -1.3226 2.2281
N 3.2395 -1.4928 3.3474
H -2.5985 2.4842 -1.5990
H -4.1750 1.9344 -0.8066
H -2.9464 0.3933 0.6110
H -0.4947 1.0214 0.8268
H -0.4984 1.5681 -0.8509
H -0.9354 -0.7503 -1.6186
H -0.9937 -1.3064 0.0658
H 3.1426 -1.9597 0.2247
H 3.2911 -0.2171 0.4561

## C=CCCC(=S)OCC(C)(C)C

| conformer | shape | relative energy (kJ/mol) |
| --- | --- | --- |
| 1 | C1-C2-C3-C4 -116°; C2-C3-C4-C5 60°; C3-C4-C5-S6 79°; C4-C5-O7-C8 175°; C5-O7-C8-C9 -174° | 0.0 |
| 2 | C1-C2-C3-C4 -120°; C2-C3-C4-C5 58°; C3-C4-C5-S6 -121°; C4-C5-O7-C8 -177°; C5-O7-C8-C9 180° | 0.6 |
| 3 | C1-C2-C3-C4 117°; C2-C3-C4-C5 -179°; C3-C4-C5-S6 -102°; C4-C5-O7-C8 -177°; C5-O7-C8-C9 178° | 2.5 |
| 4 | C1-C2-C3-C4 -116°; C2-C3-C4-C5 -177°; C3-C4-C5-S6 -101°; C4-C5-O7-C8 -177°; C5-O7-C8-C9 179° | 2.7 |
| 5 | C1-C2-C3-C4 0°; C2-C3-C4-C5 -178°; C3-C4-C5-S6 -99°; C4-C5-O7-C8 -177°; C5-O7-C8-C9 -179° | 3.4 |

## C=CCCC(=S)OCCC(C)=O

| conformer | shape | relative energy (kJ/mol) |
| --- | --- | --- |
| 1 | C1-C2-C3-C4 -113°; C2-C3-C4-C5 62°; C3-C4-C5-S6 -116°; C4-C5-O7-C8 -175°; C5-O7-C8-C9 180° | 0.0 |
| 2 | C1-C2-C3-C4 -115°; C2-C3-C4-C5 61°; C3-C4-C5-S6 78°; C4-C5-O7-C8 175°; C5-O7-C8-C9 -177° | 4.3 |
| 3 | C1-C2-C3-C4 -116°; C2-C3-C4-C5 -177°; C3-C4-C5-S6 -96°; C4-C5-O7-C8 -178°; C5-O7-C8-C9 84° | 4.6 |
| 4 | C1-C2-C3-C4 -116°; C2-C3-C4-C5 -177°; C3-C4-C5-S6 -101°; C4-C5-O7-C8 -177°; C5-O7-C8-C9 -84° | 5.1 |
| 5 | C1-C2-C3-C4 -118°; C2-C3-C4-C5 -179°; C3-C4-C5-S6 92°; C4-C5-O7-C8 177°; C5-O7-C8-C9 178° | 6.3 |

## C=CCCC(=S)OCN(C)C

| conformer | shape | relative energy (kJ/mol) |
| --- | --- | --- |
| 1 | C1-C2-C3-C4 120°; C2-C3-C4-C5 -58°; C3-C4-C5-S6 123°; C4-C5-O7-C8 176°; C5-O7-C8-N9 -175° | 0.0 |
| 2 | C1-C2-C3-C4 -118°; C2-C3-C4-C5 179°; C3-C4-C5-S6 100°; C4-C5-O7-C8 177°; C5-O7-C8-N9 -179° | 2.0 |
| 3 | C1-C2-C3-C4 5°; C2-C3-C4-C5 66°; C3-C4-C5-S6 -141°; C4-C5-O7-C8 -179°; C5-O7-C8-N9 178° | 2.2 |
| 4 | C1-C2-C3-C4 -4°; C2-C3-C4-C5 -69°; C3-C4-C5-S6 -53°; C4-C5-O7-C8 -178°; C5-O7-C8-N9 176° | 2.2 |
| 5 | C1-C2-C3-C4 -119°; C2-C3-C4-C5 -178°; C3-C4-C5-S6 94°; C4-C5-O7-C8 174°; C5-O7-C8-N9 -108° | 4.8 |

## C=CCCC(=S)OCc1ccc(C#N)cc1

| conformer | shape | relative energy (kJ/mol) |
| --- | --- | --- |
| 1 | C1-C2-C3-C4 -120°; C2-C3-C4-C5 60°; C3-C4-C5-S6 -110°; C4-C5-O7-C8 -171°; C5-O7-C8-C9 89° | 0.0 |
| 2 | C1-C2-C3-C4 116°; C2-C3-C4-C5 -60°; C3-C4-C5-S6 -75°; C4-C5-O7-C8 -175°; C5-O7-C8-C9 179° | 2.4 |
| 3 | C1-C2-C3-C4 -117°; C2-C3-C4-C5 -178°; C3-C4-C5-S6 -98°; C4-C5-O7-C8 -173°; C5-O7-C8-C9 79° | 3.6 |
| 4 | C1-C2-C3-C4 -115°; C2-C3-C4-C5 -177°; C3-C4-C5-S6 -95°; C4-C5-O7-C8 -174°; C5-O7-C8-C9 82° | 3.8 |
| 5 | C1-C2-C3-C4 118°; C2-C3-C4-C5 180°; C3-C4-C5-S6 -100°; C4-C5-O7-C8 -177°; C5-O7-C8-C9 -180° | 5.2 |